**Enthalpies of isomers of C17H22N2O3, computed (gas phase, 298.15 K, from a machine-learned potential, ±0.04 eV)**

{"isomer": "O=C(Nc1ccccc1)[C@H]1CC[C@@H]2CNC[C@H](C(=O)O)[C@@H]2C1", "enthalpy_above_the_lowest_of_these_ev": 0.000}
{"isomer": "CC(=O)c1cc2c(c(C(=O)[C@H]3CCCCOC3)c1)CNCN2", "enthalpy_above_the_lowest_of_these_ev": 1.860}
{"isomer": "COc1cc(CO)ccc1CC(=O)c1c[nH]nc1C(C)(C)C", "enthalpy_above_the_lowest_of_these_ev": 2.007}
{"isomer": "CC(C)(C)[C@]1(NO)O[C@@H](C#N)OC[C@H]1/C=C/c1ccccc1", "enthalpy_above_the_lowest_of_these_ev": 4.069}